Relaxed molecules: calculated positions (pm); atoms in the order of the SMILES, hydrogens last

atom x y z
C1 26.1 -214.1 160.4
C2 69.1 -210.3 34.7
C3 108.9 -83.2 -35.1
N4 95.7 37.9 40.1
C5 -21.7 105.6 50.8
C6 -137.7 74.1 -9.5
S7 -270.5 184.7 3.7
C8 -388.3 100.1 104.7
O9 -329.6 199.7 -126.0
O10 -226.1 300.2 76.7
S11 283.1 -95.9 -83.7
C12 300.8 30.8 -205.1
O13 301.5 -223.1 -146.6
O14 360.5 -59.0 31.5
H15 17.0 -124.3 219.9
H16 -1.6 -307.8 206.2
H17 78.1 -300.4 -24.4
H18 54.0 -73.5 -129.3
H19 169.8 58.1 105.1
H20 -17.7 195.2 111.5
H21 -154.3 -12.9 -71.3
H22 -414.0 5.7 57.5
H23 -345.8 84.8 203.5
H24 -475.7 164.6 109.9
H25 406.7 32.6 -230.1
H26 241.7 4.8 -292.5
H27 270.1 125.7 -162.5

Bonds of each atom but hydrogen, with their lengths:
C1: C2 132.9, H15 108.1, H16 107.9
C2: C1 132.9, C3 150.4, H17 108.1
C3: C2 150.4, N4 143.2, S11 181.3, H18 109.5
N4: C3 143.2, C5 135.9, H19 100.6
C5: N4 135.9, C6 134.5, H20 108.3
C6: C5 134.5, S7 173.3, H21 108.0
S7: C6 173.3, C8 176.7, O9 143.3, O10 143.7
C8: S7 176.7, H22 108.6, H23 108.6, H24 108.7
O9: S7 143.3
O10: S7 143.7
S11: C3 181.3, C12 176.4, O13 143.1, O14 143.6
C12: S11 176.4, H25 108.8, H26 108.7, H27 108.5
O13: S11 143.1
O14: S11 143.6

Double bonds: C1=C2, C5=C6, S7=O9, S7=O10, S11=O13, S11=O14

C3 [C@@H]: H18, N4, S11 clockwise seen from C2
C5=C6 E: N4 and S7 on opposite sides

SMILES: C=C[C@@H](N/C=C/S(C)(=O)=O)S(C)(=O)=O

atom x y z
C1 -165.7 -265.1 -99.0
C2 -45.0 -208.8 -106.5
C3 67.2 -247.6 -15.0
C4 -15.8 -102.5 -208.9
C5 42.8 25.1 -151.4
C6 61.9 132.7 -256.2
O7 -51.3 70.9 -51.1
C8 -2.2 149.6 44.2
O9 111.0 191.3 48.7
C10 -106.2 177.4 149.5
S11 -72.6 75.9 297.7
C12 71.4 166.0 355.8
O13 -24.1 -55.4 249.6
H14 -186.7 -342.7 -26.7
H15 -246.2 -234.3 -164.3
H16 158.4 -268.3 -71.4
H17 88.5 -167.5 55.9
H18 41.2 -336.0 42.8
H19 57.0 -140.5 -281.2
H20 -106.8 -78.2 -264.1
H21 137.0 5.2 -100.4
H22 -33.5 157.1 -302.6
H23 129.9 97.0 -333.6
H24 104.3 222.4 -211.8
H25 -104.2 282.0 179.3
H26 -205.1 148.5 115.2
H27 146.5 168.8 277.4
H28 107.1 111.0 442.6
H29 41.0 266.3 385.2

Bonds of each atom but hydrogen, with their lengths:
C1: C2 133.4, H14 108.1, H15 108.1
C2: C1 133.4, C3 149.9, C4 150.5
C3: C2 149.9, H16 109.2, H17 109.1, H18 108.8
C4: C2 150.5, C5 151.7, H19 109.4, H20 109.2
C5: C4 151.7, C6 151.4, O7 145.0, H21 109.0
C6: C5 151.4, H22 108.9, H23 109.0, H24 108.7
O7: C5 145.0, C8 133.0
C8: O7 133.0, O9 120.7, C10 150.6
O9: C8 120.7
C10: C8 150.6, S11 182.7, H25 108.8, H26 108.6
S11: C10 182.7, C12 179.5, O13 148.0
C12: S11 179.5, H27 108.6, H28 108.8, H29 108.9
O13: S11 148.0

Double bonds: C1=C2, C8=O9, S11=O13

C5 [C@@H]: H21, C6, O7 clockwise seen from C4

SMILES: C=C(C)C[C@@H](C)OC(=O)C[S@](C)=O

atom x y z
O1 130.9 35.2 -45.4
C2 10.3 37.3 -51.3
C3 -67.2 137.7 -133.2
C4 -41.0 115.7 -281.1
C5 -122.8 197.8 -383.2
C6 -127.0 72.4 -473.1
C7 -95.3 -12.6 -348.2
S8 -93.7 -81.0 30.0
C9 32.7 -182.7 111.6
C10 68.7 -132.9 248.4
C11 -5.2 -172.8 359.8
C12 26.2 -126.4 486.8
C13 133.0 -39.0 502.0
Cl14 173.4 19.2 660.0
C15 208.0 2.3 392.7
C16 175.3 -44.9 266.1
H17 -33.9 237.1 -102.9
H18 -174.0 129.1 -112.2
H19 65.7 125.9 -301.1
H20 -78.3 288.8 -422.9
H21 -221.8 220.9 -343.4
H22 -44.0 71.5 -543.5
H23 -219.4 51.4 -526.7
H24 -27.8 -97.1 -358.7
H25 -186.7 -46.1 -298.8
H26 119.0 -182.9 45.4
H27 -9.3 -283.0 116.1
H28 -88.3 -241.0 347.3
H29 -30.7 -157.5 573.1
H30 290.7 70.3 406.9
H31 232.4 -12.6 180.1

Bonds of each atom but hydrogen, with their lengths:
O1: C2 120.8
C2: O1 120.8, C3 151.0, S8 177.3
C3: C2 151.0, C4 151.8, H17 109.1, H18 109.2
C4: C3 151.8, C5 154.5, C7 154.6, H19 109.0
C5: C4 154.5, C6 154.4, H20 108.8, H21 109.2
C6: C5 154.4, C7 154.4, H22 108.8, H23 108.9
C7: C4 154.6, C6 154.4, H24 108.7, H25 109.2
S8: C2 177.3, C9 181.6
C9: S8 181.6, C10 150.0, H26 108.8, H27 108.8
C10: C9 150.0, C11 139.5, C16 139.4
C11: C10 139.5, C12 138.8, H28 108.2
C12: C11 138.8, C13 138.8, H29 107.9
C13: C12 138.8, Cl14 173.2, C15 138.8
Cl14: C13 173.2
C15: C13 138.8, C16 139.0, H30 108.0
C16: C10 139.4, C15 139.0, H31 108.2

Double bond: O1=C2
Aromatic bonds: C10:C11, C10:C16, C11:C12, C12:C13, C13:C15, C15:C16

SMILES: O=C(CC1CCC1)SCc1ccc(Cl)cc1

atom x y z
C1 5.0 290.7 283.3
C2 -21.8 203.6 164.6
O3 42.1 194.8 64.3
O4 -135.4 130.3 190.6
O5 -162.8 39.9 83.1
C6 -84.1 -72.6 94.6
O7 -2.7 -89.0 179.8
C8 -120.2 -166.1 -18.2
C9 -16.9 -160.5 -127.2
C10 63.6 -56.1 -163.1
C11 146.4 -87.1 -274.6
C12 126.9 -213.9 -321.0
S13 8.5 -296.7 -229.0
H14 68.7 372.7 252.2
H15 -87.4 327.9 326.6
H16 56.7 231.0 358.2
H17 -124.8 -266.0 24.9
H18 -218.8 -140.5 -56.7
H19 64.1 38.8 -111.3
H20 217.1 -18.2 -318.0
H21 175.7 -263.2 -403.2

Bonds of each atom but hydrogen, with their lengths:
C1: C2 149.6, H14 108.4, H15 108.6, H16 108.8
C2: C1 149.6, O3 119.3, O4 137.7
O3: C2 119.3
O4: C2 137.7, O5 143.1
O5: O4 143.1, C6 137.8
C6: O5 137.8, O7 119.0, C8 150.9
O7: C6 119.0
C8: C6 150.9, C9 150.3, H17 108.9, H18 108.9
C9: C8 150.3, C10 136.6, S13 171.9
C10: C9 136.6, C11 142.3, H19 108.1
C11: C10 142.3, C12 136.4, H20 107.8
C12: C11 136.4, S13 171.3, H21 107.6
S13: C9 171.9, C12 171.3

Double bonds: C2=O3, C6=O7
Aromatic bonds: C9:C10, C9:S13, C10:C11, C11:C12, C12:S13

SMILES: CC(=O)OOC(=O)Cc1cccs1